Distorted molecules, calculated positions (Å) and forces (eV/Å, ±0.009). Atoms in the order of the SMILES, hydrogens last

Cc1ccc(/C=C/N(C)CC(=O)O)cc1:

Energy above the relaxed shape: 5.34 eV

C1: at (-1.88, 3.82, 3.34); force (-8.26, -11.01, 1.18)
C2: at (-1.38, 2.59, 2.49); force (-6.75, -1.66, 2.36)
C3: at (-2.31, 1.45, 2.23); force (4.81, 0.58, -2.63)
C4: at (-1.84, 0.35, 1.38); force (-5.49, 3.44, 4.31)
C5: at (-0.62, 0.31, 0.95); force (7.63, -0.34, -1.46)
C6: at (-0.12, -0.91, 0.29); force (2.41, -0.40, -2.05)
C7: at (1.08, -0.96, -0.51); force (-5.02, 6.92, 4.33)
N8: at (1.44, -1.98, -1.19); force (2.08, -1.84, -2.94)
C9: at (0.78, -3.21, -1.13); force (-1.88, -2.61, 1.22)
C10: at (2.11, -1.69, -2.39); force (0.12, 1.35, -2.02)
C11: at (1.28, -1.44, -3.68); force (-4.93, -0.50, 4.94)
O12: at (0.02, -1.50, -3.64); force (3.57, 0.05, -1.27)
O13: at (2.06, -1.05, -4.61); force (-2.01, 0.42, -6.34)
C14: at (0.34, 1.34, 1.27); force (-4.88, 1.65, 3.21)
C15: at (-0.12, 2.46, 2.19); force (1.48, -6.42, -5.30)
H16: at (-1.94, 3.43, 4.38); force (0.21, 0.99, -0.65)
H17: at (-1.28, 4.44, 3.11); force (7.23, 8.89, -2.03)
H18: at (-2.92, 3.94, 2.94); force (1.04, 0.64, 0.74)
H19: at (-3.34, 1.51, 2.26); force (-2.19, 0.42, 0.92)
H20: at (-2.57, -0.39, 1.25); force (-0.42, -1.00, -0.57)
H21: at (-0.73, -1.82, 0.34); force (0.28, 0.53, 0.01)
H22: at (1.57, 0.11, -0.73); force (-0.77, -2.78, 0.47)
H23: at (1.42, -3.93, -1.68); force (-0.64, 0.17, 0.51)
H24: at (-0.33, -3.29, -1.57); force (2.19, 0.66, 0.71)
H25: at (0.71, -3.50, -0.01); force (0.11, 0.24, -1.92)
H26: at (2.71, -2.47, -2.67); force (1.56, -2.29, -0.49)
H27: at (2.82, -0.86, -2.42); force (-0.34, 0.11, 0.98)
H28: at (1.37, -1.03, -5.51); force (2.86, 0.19, 3.38)
H29: at (1.35, 1.27, 1.14); force (2.23, -0.41, -0.69)
H30: at (0.50, 3.19, 2.31); force (3.77, 4.03, 1.11)

Cc1cccc(CCC(=O)O)c1:

Energy above the relaxed shape: 0.65 eV

C1: at (2.20, -0.60, 2.36); force (-2.25, -0.81, 0.37)
C2: at (1.61, -0.77, 1.00); force (-1.36, 0.55, -0.85)
C3: at (1.67, -2.01, 0.32); force (-0.99, 3.56, -0.66)
C4: at (1.10, -2.08, -0.95); force (0.22, -1.01, 0.06)
C5: at (0.40, -1.00, -1.51); force (0.99, -2.99, -0.45)
C6: at (0.31, 0.14, -0.82); force (-1.75, 4.10, 0.03)
C7: at (-0.52, 1.34, -1.45); force (1.89, -1.22, 0.57)
C8: at (-2.00, 1.13, -1.25); force (0.19, 1.84, 0.23)
C9: at (-2.43, 1.37, 0.18); force (1.64, 0.09, 0.37)
O10: at (-1.82, 2.02, 1.01); force (-0.82, -0.44, -0.81)
O11: at (-3.56, 0.72, 0.43); force (-1.33, 0.20, 1.89)
C12: at (0.87, 0.32, 0.43); force (1.50, -3.26, -0.17)
H13: at (2.77, 0.25, 2.45); force (1.31, 1.94, -0.03)
H14: at (2.81, -1.43, 2.59); force (0.63, -1.03, 0.59)
H15: at (1.39, -0.48, 3.13); force (0.65, -0.37, -0.55)
H16: at (2.22, -2.75, 0.77); force (0.98, -1.90, 0.59)
H17: at (1.23, -3.03, -1.50); force (-0.27, 0.52, 0.04)
H18: at (-0.02, -1.15, -2.49); force (-0.16, 0.26, -0.20)
H19: at (-0.27, 1.36, -2.52); force (-0.23, 0.13, 0.34)
H20: at (-0.16, 2.26, -0.98); force (-0.33, -0.17, -0.25)
H21: at (-2.30, 0.19, -1.61); force (-0.51, -0.81, -0.17)
H22: at (-2.51, 1.93, -1.81); force (-0.21, -0.29, -0.11)
H23: at (-3.82, 0.95, 1.37); force (0.48, -0.37, -1.51)
H24: at (0.79, 1.20, 0.97); force (-0.25, 1.48, 0.67)